Distorted molecules, computed positions (Å), relaxed positions (Å), forces (eV/Å, ±0.009) and work on the way back, half of force times distance (eV). Atoms in the order of the SMILES, hydrogens last

**N=C(CC1CC1)OCC=O**

Positions:
N1 1.435 0.239 0.421
C2 0.242 0.506 0.695
C3 -0.901 0.386 -0.686
C4 -0.406 -0.014 -1.793
C5 -0.177 -1.388 -2.025
C6 -1.374 -1.018 -2.842
O7 -0.389 1.378 1.585
C8 0.564 1.341 2.841
C9 1.022 0.055 3.402
O10 1.677 0.095 4.177
H11 1.687 -0.168 -0.541
H12 -1.376 1.352 -0.928
H13 -1.602 -0.235 -0.239
H14 0.293 0.699 -2.209
H15 0.784 -1.632 -2.616
H16 -0.413 -2.183 -1.521
H17 -1.099 -0.617 -4.037
H18 -2.200 -1.139 -2.394
H19 1.280 1.793 2.467
H20 0.080 1.888 3.425
H21 0.572 -0.778 3.150

Relaxed positions:
N1 1.374 0.224 0.484
C2 0.151 0.556 0.503
C3 -0.888 0.403 -0.574
C4 -0.330 -0.048 -1.892
C5 -0.055 -1.511 -2.113
C6 -1.202 -0.844 -2.817
O7 -0.387 1.123 1.606
C8 0.530 1.338 2.672
C9 0.990 0.041 3.297
O10 1.818 0.007 4.169
H11 1.605 -0.195 -0.411
H12 -1.410 1.356 -0.672
H13 -1.631 -0.314 -0.215
H14 0.354 0.645 -2.363
H15 0.807 -1.788 -2.701
H16 -0.287 -2.184 -1.300
H17 -1.111 -0.667 -3.877
H18 -2.201 -1.077 -2.479
H19 1.401 1.898 2.336
H20 -0.017 1.913 3.416
H21 0.486 -0.870 2.932

Forces:
N1 1.683 -0.313 0.788
C2 -3.756 2.387 -5.927
C3 -3.133 5.014 10.076
C4 3.111 -3.273 -8.117
C5 4.045 -0.076 -5.830
C6 9.197 4.809 -5.739
O7 3.220 -3.468 1.446
C8 -4.382 -5.432 -4.994
C9 -17.303 2.092 -19.338
O10 20.432 1.105 23.175
H11 -1.326 0.534 2.113
H12 0.084 0.188 1.453
H13 -1.651 -1.139 0.589
H14 -0.019 -0.297 -0.918
H15 -1.636 0.309 0.721
H16 -0.919 -3.692 4.186
H17 -1.652 -1.502 3.809
H18 -6.429 -0.832 2.378
H19 7.226 4.252 -2.889
H20 -3.966 4.248 5.493
H21 -2.826 -4.915 -2.475

Work:
N1 -0.024
C2 0.800
C3 0.587
C4 0.576
C5 0.508
C6 1.138
O7 0.461
C8 0.505
C9 1.277
O10 1.299
H11 0.185
H12 0.185
H13 0.076
H14 0.078
H15 -0.074
H16 0.407
H17 0.352
H18 -0.124
H19 0.850
H20 0.221
H21 0.617

Sum of the work: 9.898 eV. Energy above the relaxed shape: 9.540 eV

**CC(=O)CC1=CCC[C@H]1CF**

Positions:
C1 -2.926 1.563 0.067
C2 -1.825 0.944 0.426
O3 -1.854 -0.092 1.325
C4 -0.473 1.426 0.139
C5 0.610 0.513 0.071
C6 1.664 0.476 0.985
C7 2.695 -0.534 0.713
C8 1.843 -1.581 -0.230
C9 0.818 -0.731 -0.762
C10 -0.568 -1.585 -0.865
F11 -1.429 -0.718 -1.725
H12 -2.831 2.751 0.150
H13 -3.176 1.471 -0.922
H14 -3.800 1.320 0.752
H15 -0.536 1.907 -1.008
H16 -0.044 2.312 0.704
H17 1.817 1.333 1.677
H18 3.766 -0.200 0.184
H19 2.955 -1.076 1.695
H20 2.623 -2.157 -0.840
H21 1.277 -2.353 0.561
H22 1.069 -0.416 -1.740
H23 -0.396 -2.424 -1.509
H24 -0.859 -1.784 0.024

Relaxed positions:
C1 -3.014 1.647 0.126
C2 -1.793 0.906 0.596
O3 -1.860 -0.036 1.353
C4 -0.462 1.427 0.073
C5 0.652 0.439 0.159
C6 1.691 0.488 0.996
C7 2.664 -0.635 0.769
C8 1.862 -1.601 -0.120
C9 0.778 -0.737 -0.788
C10 -0.486 -1.529 -1.019
F11 -1.424 -0.744 -1.698
H12 -2.871 2.724 0.222
H13 -3.161 1.429 -0.933
H14 -3.885 1.329 0.688
H15 -0.608 1.762 -0.957
H16 -0.226 2.318 0.664
H17 1.846 1.269 1.729
H18 3.559 -0.268 0.260
H19 2.996 -1.104 1.695
H20 2.479 -2.131 -0.844
H21 1.374 -2.344 0.513
H22 1.116 -0.371 -1.765
H23 -0.291 -2.403 -1.642
H24 -0.939 -1.831 -0.076

Forces:
C1 -6.981 6.247 1.363
C2 5.983 -8.152 8.121
O3 -0.218 4.547 -4.363
C4 0.496 3.883 -4.345
C5 4.404 -3.452 3.157
C6 -1.270 2.829 -1.361
C7 1.801 -2.322 0.065
C8 2.809 -2.080 4.561
C9 -4.693 -0.258 -1.923
C10 4.056 4.085 -7.979
F11 0.470 -1.295 1.929
H12 0.185 -2.244 -0.035
H13 -0.708 -0.601 -2.578
H14 1.044 -0.005 -1.134
H15 -0.023 -0.901 2.497
H16 -1.420 -0.838 -0.114
H17 -0.089 -0.852 -0.284
H18 -2.909 -0.535 1.330
H19 0.049 0.805 -1.491
H20 -1.792 0.780 0.327
H21 1.758 1.657 -1.923
H22 -0.018 0.260 -1.433
H23 -0.011 -0.620 -0.031
H24 -2.923 -0.939 5.645

Work:
C1 0.610
C2 0.941
O3 0.067
C4 0.148
C5 0.359
C6 -0.008
C7 0.091
C8 0.298
C9 0.120
C10 0.895
F11 0.044
H12 0.025
H13 0.021
H14 -0.008
H15 0.130
H16 0.129
H17 0.019
H18 0.370
H19 -0.010
H20 0.139
H21 0.139
H22 0.023
H23 -0.005
H24 -0.143

Sum of the work: 4.393 eV. Energy above the relaxed shape: 4.510 eV

**CN(C)/C=N/OC(=O)Cc1ccc(F)cc1**

Positions:
C1 -0.703 -3.785 0.228
N2 -1.201 -2.606 -0.598
C3 -2.264 -1.813 0.078
C4 -0.131 -1.977 -1.149
N5 -0.141 -0.827 -1.146
O6 0.876 -0.081 -2.100
C7 1.069 1.194 -2.395
O8 1.842 1.478 -3.058
C9 -0.045 2.063 -1.648
C10 0.505 1.836 -0.200
C11 -0.448 1.796 0.902
C12 -0.133 1.762 2.285
C13 1.094 1.986 2.539
F14 1.510 2.078 3.650
C15 2.164 2.290 1.638
C16 1.999 2.399 0.227
H17 -0.297 -3.609 1.207
H18 0.009 -4.315 -0.387
H19 -1.634 -4.480 0.227
H20 -2.861 -2.502 0.240
H21 -2.455 -1.231 -0.703
H22 -1.952 -1.340 0.835
H23 0.822 -2.616 -1.723
H24 0.142 2.979 -1.955
H25 -0.805 1.415 -1.873
H26 -1.471 1.729 0.622
H27 -0.868 1.581 3.093
H28 3.212 2.437 1.796
H29 2.397 2.294 -0.529

Relaxed positions:
C1 -0.667 -3.812 0.155
N2 -1.090 -2.618 -0.550
C3 -2.169 -1.870 0.060
C4 -0.141 -1.920 -1.226
N5 -0.266 -0.661 -1.454
O6 0.827 -0.281 -2.293
C7 1.002 1.062 -2.389
O8 1.906 1.457 -3.076
C9 0.084 1.962 -1.600
C10 0.457 1.971 -0.135
C11 -0.498 1.723 0.847
C12 -0.164 1.751 2.196
C13 1.148 2.022 2.543
F14 1.482 2.045 3.845
C15 2.125 2.268 1.597
C16 1.768 2.242 0.254
H17 -0.283 -3.585 1.155
H18 0.115 -4.312 -0.412
H19 -1.512 -4.491 0.253
H20 -2.947 -2.565 0.365
H21 -2.573 -1.168 -0.666
H22 -1.826 -1.305 0.932
H23 0.712 -2.481 -1.591
H24 0.210 2.955 -2.027
H25 -0.948 1.645 -1.716
H26 -1.515 1.500 0.554
H27 -0.895 1.563 2.968
H28 3.137 2.474 1.912
H29 2.521 2.429 -0.501

Forces:
C1 -3.171 -1.041 -2.118
N2 1.601 -2.936 2.401
C3 5.472 -0.607 -5.785
C4 3.841 -10.609 -2.864
N5 -0.089 14.470 -0.786
O6 0.458 -6.296 0.622
C7 -15.375 -2.118 12.016
O8 13.820 5.131 -11.616
C9 5.209 -5.135 2.500
C10 -0.338 3.990 3.655
C11 1.440 -0.649 -2.311
C12 -5.085 -0.934 -2.279
C13 4.307 1.397 -6.775
F14 2.994 0.204 10.771
C15 0.085 0.407 -5.491
C16 -13.838 -2.589 13.626
H17 -0.045 0.486 0.427
H18 0.386 -0.034 -0.028
H19 1.634 0.982 0.689
H20 -6.385 -5.663 1.821
H21 -2.027 3.015 -2.553
H22 2.346 3.630 5.817
H23 -2.925 1.392 1.632
H24 -0.421 4.453 -1.486
H25 -2.973 -0.296 -0.230
H26 -0.755 -0.287 -0.228
H27 0.491 0.266 -0.760
H28 0.212 0.052 1.811
H29 9.131 -0.679 -12.477

Work:
C1 0.034
N2 0.164
C3 0.329
C4 -0.211
N5 1.328
O6 0.558
C7 0.691
O8 0.493
C9 0.655
C10 0.396
C11 0.051
C12 0.185
C13 0.128
F14 1.005
C15 0.106
C16 1.985
H17 -0.006
H18 0.021
H19 0.103
H20 0.567
H21 0.167
H22 0.493
H23 0.363
H24 -0.014
H25 0.160
H26 0.057
H27 0.038
H28 0.098
H29 0.346

Sum of the work: 10.293 eV. Energy above the relaxed shape: 10.819 eV

**C=CC/C=C/CO[C@H](C=C)C(N)=O**

Positions:
C1 3.057 -0.536 -0.833
C2 3.506 -0.328 0.403
C3 2.669 0.064 1.590
C4 1.199 0.092 1.323
C5 0.429 1.170 1.469
C6 -1.046 1.210 1.202
O7 -1.532 0.047 0.555
C8 -1.261 0.042 -0.833
C9 -2.374 0.648 -1.643
C10 -3.503 1.114 -1.116
C11 -1.013 -1.385 -1.320
N12 -1.223 -2.348 -0.400
O13 -0.679 -1.573 -2.372
H14 3.732 -0.820 -1.626
H15 2.012 -0.436 -1.093
H16 4.566 -0.448 0.602
H17 2.875 -0.646 2.397
H18 2.999 1.040 1.958
H19 0.748 -0.833 0.981
H20 0.868 2.104 1.806
H21 -1.599 1.288 2.140
H22 -1.295 2.096 0.608
H23 -0.331 0.581 -1.036
H24 -2.200 0.668 -2.711
H25 -4.274 1.533 -1.745
H26 -3.679 1.076 -0.051
H27 -1.549 -2.098 0.515
H28 -1.130 -3.307 -0.677

Relaxed positions:
C1 3.057 -0.536 -0.833
C2 3.506 -0.328 0.403
C3 2.669 0.064 1.590
C4 1.199 0.092 1.323
C5 0.429 1.170 1.469
C6 -1.046 1.210 1.202
O7 -1.532 0.047 0.555
C8 -1.261 0.042 -0.833
C9 -2.374 0.648 -1.643
C10 -3.503 1.114 -1.116
C11 -1.013 -1.385 -1.320
N12 -1.223 -2.348 -0.400
O13 -0.651 -1.589 -2.463
H14 3.732 -0.820 -1.626
H15 2.012 -0.436 -1.093
H16 4.566 -0.448 0.602
H17 2.875 -0.646 2.397
H18 2.999 1.040 1.958
H19 0.748 -0.833 0.981
H20 0.868 2.104 1.806
H21 -1.599 1.288 2.140
H22 -1.295 2.096 0.608
H23 -0.331 0.581 -1.036
H24 -2.200 0.668 -2.711
H25 -4.274 1.533 -1.745
H26 -3.679 1.076 -0.051
H27 -1.549 -2.098 0.515
H28 -1.130 -3.307 -0.677

Forces:
C1 0.004 -0.005 -0.019
C2 0.029 -0.001 0.035
C3 -0.004 0.005 -0.001
C4 -0.025 0.021 -0.021
C5 0.043 -0.014 0.011
C6 -0.051 -0.001 0.009
O7 -0.003 0.102 0.058
C8 -0.169 0.168 0.324
C9 0.060 -0.018 0.053
C10 -0.036 0.008 -0.024
C11 -2.719 1.772 8.536
N12 -0.220 -0.287 0.837
O13 3.084 -1.672 -9.763
H14 0.010 -0.004 -0.009
H15 -0.016 0.006 0.011
H16 -0.021 0.005 -0.007
H17 0.009 -0.003 0.007
H18 0.000 -0.004 -0.003
H19 -0.002 -0.005 0.002
H20 -0.002 -0.005 0.000
H21 0.008 0.006 -0.004
H22 0.004 0.003 0.004
H23 0.032 0.006 -0.009
H24 -0.017 0.014 -0.018
H25 -0.004 0.000 0.001
H26 0.007 0.004 0.003
H27 0.008 -0.086 -0.023
H28 -0.011 -0.016 0.009

Work:
C1 0.000
C2 0.000
C3 0.000
C4 0.000
C5 0.000
C6 0.000
O7 0.000
C8 0.000
C9 0.000
C10 0.000
C11 0.000
N12 0.000
O13 0.501
H14 0.000
H15 0.000
H16 0.000
H17 0.000
H18 0.000
H19 0.000
H20 0.000
H21 0.000
H22 0.000
H23 0.000
H24 0.000
H25 0.000
H26 0.000
H27 0.000
H28 0.000

Sum of the work: 0.501 eV. Energy above the relaxed shape: 0.452 eV